Proton affinities of COC(=O)c1ncc(S)cn1, calculated (isolated molecules, 298.15 K, ±2 kJ/mol)

ion formed	atom	proton affinity (kJ/mol)
COC(=O)c1ncc(S)c[nH+]1	N	913
COC(=[OH+])c1ncc(S)cn1	O	881
C[OH+]C(=O)c1ncc(S)cn1	O	803